Enthalpies of isomers, computed (isolated molecules, 298.15 K)

C13H22S2 (±3 kJ/mol)

isomer: enthalpy above the lowest of these (kJ/mol)
- CS[C@@H]1SC[C@@H]2CC[C@@H]3CCC[C@H]3C[C@H]21: 0
- C1CC[C@@H]2[C@H](C1)CCC[C@@H]1SCSC[C@@H]21: 6
- C1CC[C@@H]2CSCC[C@@]23CSCC[C@@H]3C1: 11
- C1CCC[C@@]23SCS[C@@H]2CCC[C@H]3CC1: 12
- C1C[C@@H]2CSCC[C@@H]3CCSC[C@@H]3[C@H]2C1: 12
- C=C([C@@H]1SC[C@@H]2CCC[C@@]21S)C(C)(C)C: 56

C6H12N2O3 (±2 kJ/mol)

- CCCOC(=O)[C@@H](N)C(N)=O: 0
- CC(=O)NN(C(=O)O)C(C)C: 40
- COCC(=O)O/N=C/N(C)C: 315

C10H14N4OS (±1.1 kJ/mol)

- C(=C/[C@@]12CCC[C@@H]1CNC2)/Oc1nnsn1: 0
- C(=C\[C@@]12CCC[C@@H]1CNC2)/Oc1nnsn1: 1
- C(=C\[C@@]12CCC[C@H]1CNC2)/Oc1nnsn1: 47
- C(=C/[C@@]12CCC[C@H]1CNC2)/Oc1nnsn1: 49

C8H9NO2 (±2 kJ/mol)

- N#C[C@@H]1CCC(=O)[C@@H](C=O)C1: 0
- N#C[C@@H]1C[C@@H](C=O)CCC1=O: 6
- C#CC[C@@H]1C(=O)NC(=O)[C@H]1C: 16
- C#C[C@@H]1C(=O)NC(=O)[C@H]1CC: 32
- C#C[C@@H]1C(=O)N[C@@H]1CC(C)=O: 150
- C#CC[C@@H]1C(=O)N[C@H]1C(C)=O: 155

C8H15OPS (±0.9 kJ/mol)

- CS[C@@H]1CC[C@H](P(C)C)C1=O: 0
- CS[C@@H]1CC[C@@H](P(C)C)C1=O: 1

C10H14O3 (±2 kJ/mol)

- C=CC[C@@H]1COC(=O)[C@H]1CC(C)=O: 0
- CC(=O)Oc1cocc1C(C)(C)C: 11
- COc1ccc([C@@](C)(O)OC)cc1: 36
- COc1ccc(C(CO)CO)cc1: 49
- C=CCCC(=O)OC(=O)CCC=C: 54
- CC#CC[C@@H](CC(C)=O)OC(C)=O: 84
- O=C(CC1CC1)OC(=O)CC1CC1: 104
- C=CCC(OC)(OC)c1ccco1: 183

C16H14O (±1.1 kJ/mol)

- C=C/C=C/c1cccc(Oc2ccccc2)c1: 0
- C=C/C=C\c1cccc(Oc2ccccc2)c1: 9

C16H17NO2 (±3 kJ/mol)

- O=C(N[C@@H]1CCCCO1)c1cccc2ccccc12: 0
- CCOc1ccc(NC(=O)c2ccccc2C)cc1: 34